Computed positions (nm) and forces (kJ/mol/nm, ±9), one bond to hydrogen stretched or pressed. Atoms in the order of the SMILES, hydrogens last

| molecule | bond | relaxed length (nm) | length (nm) | force on H, away from its neighbour (kJ/mol/nm) | energy above the relaxed shape (kJ/mol) |
| --- | --- | --- | --- | --- | --- |
| CC(C)C[C@H](F)[Si](C)(C)C | C2–H14 | 0.1092 | 0.1006 | 3462 | 13.7 |
| O=C(CC(=O)c1cccs1)c1cccs1 | C8–H19 | 0.1078 | 0.1293 | -4117 | 54.0 |
| COCCNC(=O)[C@H](N)N(C)C | C1–H15 | 0.1094 | 0.1008 | 3426 | 13.6 |
| CO/C(CO)=N/Cc1ccncc1 | C4–H17 | 0.1092 | 0.1420 | -4122 | 92.1 |
| O=C(O)/C=C/C=C\O | O3–H9 | 0.0965 | 0.1253 | -5545 | 110.0 |
| COc1ccc(C=C=CO)cc1 | C7–H18 | 0.1086 | 0.1412 | -4304 | 95.7 |
| C=C[C@H](OC(=O)CC(N)=O)[S@](C)=O | C12–H24 | 0.1087 | 0.1303 | -3921 | 52.0 |

**CC(C)C[C@H](F)[Si](C)(C)C**

atom x y z Fx Fy Fz
C1 -0.0453 0.2770 -0.1293 -69 8 46
C2 0.0032 0.1457 -0.1894 -3217 -252 523
C3 -0.0662 0.1194 -0.3226 -64 14 31
C4 -0.0205 0.0274 -0.0953 -102 15 17
C5 0.0538 0.0338 0.0364 -4 -5 36
F6 0.1926 0.0448 0.0091 2 7 -19
Si7 0.0305 -0.1167 0.1498 -24 17 -23
C8 0.1358 -0.0915 0.3014 -14 26 28
C9 0.0834 -0.2699 0.0576 6 2 -2
C10 -0.1503 -0.1260 0.1964 4 17 20
H11 0.0083 0.3025 -0.0379 -9 -5 -18
H12 -0.0312 0.3590 -0.1996 6 5 -7
H13 -0.1518 0.2712 -0.1059 7 17 7
H14 0.1022 0.1525 -0.2057 3408 239 -561
H15 -0.0486 0.2009 -0.3928 2 4 -2
H16 -0.1740 0.1103 -0.3082 7 -4 -23
H17 -0.0303 0.0272 -0.3682 0 -14 -5
H18 0.0069 -0.0650 -0.1469 8 -15 -11
H19 -0.1277 0.0206 -0.0731 26 -15 3
H20 0.0271 0.1254 0.0901 4 -8 -12
H21 0.1059 -0.0016 0.3556 10 -24 -16
H22 0.2408 -0.0809 0.2741 10 2 -5
H23 0.1269 -0.1761 0.3697 6 -4 2
H24 0.0806 -0.3572 0.1228 -1 -5 2
H25 0.1854 -0.2589 0.0205 1 0 2
H26 0.0185 -0.2900 -0.0277 -2 2 3
H27 -0.1831 -0.0343 0.2457 0 -16 -11
H28 -0.1681 -0.2086 0.2655 -2 0 -3
H29 -0.2136 -0.1417 0.1090 1 -5 0

**O=C(CC(=O)c1cccs1)c1cccs1**

atom x y z Fx Fy Fz
O1 0.1123 -0.1397 0.1568 1 17 -9
C2 0.1264 -0.0709 0.0573 -5 -37 23
C3 0.1398 0.0803 0.0678 13 25 -1
C4 0.0184 0.1540 0.0130 52 -14 -9
O5 0.0254 0.2186 -0.0899 -17 4 -2
C6 -0.1063 0.1435 0.0887 -56 12 12
C7 -0.1319 0.0747 0.2052 18 -124 169
C8 -0.2663 0.0881 0.2470 -1446 -1561 3029
C9 -0.3391 0.1667 0.1613 -134 -84 186
S10 -0.2465 0.2242 0.0304 10 1 -1
C11 0.1311 -0.1296 -0.0765 4 23 -15
C12 0.1435 -0.0667 -0.1984 7 -3 -12
C13 0.1430 -0.1582 -0.3063 -6 -27 7
C14 0.1305 -0.2879 -0.2636 3 37 -21
S15 0.1187 -0.3002 -0.0941 -5 -16 11
H16 0.1537 0.1037 0.1731 -3 0 -2
H17 0.2260 0.1144 0.0107 -18 -5 11
H18 -0.0575 0.0157 0.2567 3 3 -7
H19 -0.3156 0.0330 0.3531 1572 1754 -3377
H20 -0.4432 0.1932 0.1694 10 3 -9
H21 0.1506 0.0405 -0.2094 -1 -7 5
H22 0.1512 -0.1299 -0.4100 3 -1 8
H23 0.1276 -0.3768 -0.3244 -2 2 7

**COCCNC(=O)[C@H](N)N(C)C**

atom x y z Fx Fy Fz
C1 0.1744 -0.2924 -0.1126 -2542 1785 -790
O2 0.2016 -0.1568 -0.0858 -7 129 26
C3 0.2278 -0.1350 0.0513 -10 -21 -51
C4 0.2422 0.0141 0.0723 4 10 25
N5 0.1206 0.0850 0.0389 3 -3 -25
C6 0.0179 0.0904 0.1259 -3 -13 8
O7 0.0245 0.0531 0.2422 -2 6 -4
C8 -0.1099 0.1531 0.0680 25 15 -11
N9 -0.2216 0.1231 0.1552 -6 3 20
N10 -0.1265 0.1090 -0.0703 -17 -13 -2
C11 -0.2297 0.1869 -0.1370 24 11 11
C12 -0.1580 -0.0333 -0.0786 8 7 0
H13 0.1550 -0.3012 -0.2191 -64 27 -16
H14 0.0868 -0.3266 -0.0568 -74 30 -31
H15 0.2528 -0.3508 -0.0882 2683 -1962 830
H16 0.3197 -0.1866 0.0814 7 6 18
H17 0.1452 -0.1732 0.1124 0 4 7
H18 0.3227 0.0523 0.0098 -1 0 1
H19 0.2656 0.0340 0.1767 -1 -4 -11
H20 0.0949 0.0968 -0.0579 3 -2 16
H21 -0.0910 0.2608 0.0623 -5 -9 5
H22 -0.2743 0.2060 0.1779 -4 2 -8
H23 -0.1853 0.0845 0.2416 3 -2 -6
H24 -0.3286 0.1722 -0.0919 -8 -1 1
H25 -0.2041 0.2927 -0.1325 -7 -5 -1
H26 -0.2348 0.1572 -0.2416 -6 -3 -8
H27 -0.0790 -0.0915 -0.0312 -2 0 -2
H28 -0.1624 -0.0618 -0.1836 -1 0 -6
H29 -0.2533 -0.0572 -0.0306 1 1 1

**CO/C(CO)=N/Cc1ccncc1**

atom x y z Fx Fy Fz
C1 -0.3113 0.0616 -0.0964 2 22 0
O2 -0.2304 0.1792 -0.0892 -45 44 -3
C3 -0.1042 0.1608 -0.0464 145 122 272
C4 -0.0271 0.2906 -0.0436 1061 586 2916
O5 -0.1044 0.4045 -0.0710 413 -278 137
N6 -0.0612 0.0459 -0.0158 91 -27 -6
C7 0.0763 0.0360 0.0290 -18 -64 -28
C8 0.1190 -0.1070 0.0506 -32 21 -25
C9 0.2476 -0.1344 0.0966 19 12 10
C10 0.2864 -0.2662 0.1152 3 13 -3
N11 0.2070 -0.3711 0.0912 -7 -17 -1
C12 0.0841 -0.3437 0.0473 -9 20 6
C13 0.0356 -0.2150 0.0257 20 -29 1
H14 -0.4073 0.0950 -0.1340 0 -2 7
H15 -0.2663 -0.0109 -0.1637 11 -9 -12
H16 -0.3214 0.0171 0.0022 4 -3 5
H17 0.0318 0.3046 0.0848 -1684 -472 -3733
H18 0.0550 0.2818 -0.1157 137 110 364
H19 -0.1894 0.3743 -0.1040 -76 -68 75
H20 0.1451 0.0812 -0.0433 -7 9 25
H21 0.0901 0.0904 0.1231 -11 33 -1
H22 0.3172 -0.0541 0.1180 -9 -15 -4
H23 0.3859 -0.2892 0.1509 7 -1 4
H24 0.0206 -0.4292 0.0282 -4 -9 0
H25 -0.0649 -0.1988 -0.0098 -9 2 -3

**O=C(O)/C=C/C=C\O**

atom x y z Fx Fy Fz
O1 0.2131 -0.2682 0.0789 235 9 -21
C2 0.1143 -0.2007 0.0630 -230 -601 233
O3 -0.0098 -0.2476 0.0903 468 -4698 1639
C4 0.1158 -0.0628 0.0133 -84 50 -17
C5 0.0047 0.0109 -0.0041 42 16 -12
C6 0.0053 0.1464 -0.0533 -24 -9 11
C7 -0.1043 0.2220 -0.0715 -38 -9 11
O8 -0.2327 0.1870 -0.0482 28 29 -17
H9 0.0069 -0.3650 0.1308 -403 5229 -1832
H10 0.2141 -0.0240 -0.0092 0 -9 6
H11 -0.0896 -0.0363 0.0210 -19 0 1
H12 0.1003 0.1916 -0.0775 21 5 -5
H13 -0.0977 0.3231 -0.1085 3 12 -6
H14 -0.2368 0.0967 -0.0159 -1 -25 12

**COc1ccc(C=C=CO)cc1**

atom x y z Fx Fy Fz
C1 -0.3015 -0.2752 -0.1009 -12 -11 -22
O2 -0.2180 -0.2428 0.0085 34 25 20
C3 -0.1355 -0.1360 -0.0067 -25 -20 -27
C4 -0.0528 -0.1072 0.1024 -7 3 -3
C5 0.0347 -0.0008 0.0970 65 42 53
C6 0.0424 0.0803 -0.0171 -37 214 -382
C7 0.1348 0.1942 -0.0256 95 2054 -2779
C8 0.2210 0.2296 0.0674 -295 33 -555
C9 0.3062 0.2647 0.1603 126 22 62
O10 0.4356 0.2206 0.1714 -77 18 -5
C11 -0.0405 0.0506 -0.1246 -89 -64 -33
C12 -0.1294 -0.0568 -0.1208 32 16 31
H13 -0.3587 -0.3620 -0.0702 -1 -4 0
H14 -0.2426 -0.2998 -0.1895 -6 5 9
H15 -0.3696 -0.1932 -0.1243 0 2 2
H16 -0.0595 -0.1700 0.1901 6 1 -2
H17 0.0983 0.0212 0.1818 -9 -6 -6
H18 0.1284 0.2700 -0.1446 177 -2331 3614
H19 0.2809 0.3342 0.2391 5 -8 5
H20 0.4529 0.1601 0.0988 -5 4 -1
H21 -0.0364 0.1123 -0.2134 25 4 29
H22 -0.1922 -0.0766 -0.2062 -2 0 -8

**C=C[C@H](OC(=O)CC(N)=O)[S@](C)=O**

atom x y z Fx Fy Fz
C1 -0.0494 -0.1013 -0.3316 9 15 40
C2 0.0289 -0.0519 -0.2358 -21 -14 -6
C3 -0.0134 -0.0445 -0.0936 -14 4 -13
O4 0.0211 0.0815 -0.0392 -10 -12 0
C5 -0.0711 0.1374 0.0456 27 22 11
O6 -0.1788 0.0894 0.0666 -12 -7 0
C7 -0.0182 0.2649 0.1041 -15 -24 -21
C8 0.0646 0.2532 0.2324 -5 -67 -13
N9 0.1008 0.1301 0.2728 -16 38 -21
O10 0.0948 0.3552 0.2912 10 34 23
S11 0.0833 -0.1654 0.0084 73 -153 97
C12 -0.0207 -0.3065 -0.0285 1404 -2653 1672
O13 0.0562 -0.1295 0.1502 -4 25 -23
H14 -0.1498 -0.1353 -0.3100 -5 -3 1
H15 -0.0154 -0.1079 -0.4338 9 0 -24
H16 0.1288 -0.0165 -0.2578 1 -2 0
H17 -0.1193 -0.0647 -0.0782 -17 3 -6
H18 -0.1027 0.3288 0.1279 3 4 6
H19 0.0449 0.3154 0.0313 4 6 -2
H20 0.1556 0.1252 0.3568 8 -8 13
H21 0.0790 0.0441 0.2242 2 2 5
H22 -0.0199 -0.3247 -0.1358 68 -140 41
H23 -0.1210 -0.2855 0.0081 37 -142 109
H24 0.0301 -0.4086 0.0346 -1537 3072 -1891